Tree of single atoms of O and Si, Si6O6, computed:

Start (Å):
O 0.15 0.08 0.01
Si 0.02 1.68 0.07
O 0.06 3.55 0.01
Si 0.03 5.29 -0.06
O -0.01 7.02 0.05
Si 0.08 8.93 0.06
O -3.90 3.73 0.01
Si -1.91 3.21 -0.00
O 1.93 3.08 0.10
Si 3.77 3.74 -0.03
O -2.52 6.88 0.00
Si 2.56 6.88 -0.04

Relaxed: Si6O6
Energy released: 522 kcal/mol, ±2%

Heated to 2200 K, 1.5 ps at each temperature: Si4O5 and Si2O